Conformers (calculated, gas phase, atoms numbered as in the SMILES, hydrogens last, ±0.4 kJ/mol)

Fc1ccc(NC(=S)N[C@@H]2CO2)cc1

| conformer | shape | relative energy (kJ/mol) |
| --- | --- | --- |
| 1 | C4-C5-N6-C7 55°; C5-N6-C7-S8 -172°; N6-C7-N9-C10 -169°; C7-N9-C10-C11 -179° | 0.00 |
| 2 | C4-C5-N6-C7 57°; C5-N6-C7-S8 -178°; N6-C7-N9-C10 -177°; C7-N9-C10-C11 -118° | 0.49 |
| 3 | C4-C5-N6-C7 113°; C5-N6-C7-S8 -172°; N6-C7-N9-C10 -172°; C7-N9-C10-C11 -177° | 1.32 |
| 4 | C4-C5-N6-C7 134°; C5-N6-C7-S8 0°; N6-C7-N9-C10 -22°; C7-N9-C10-C11 148°; hydrogen bond N6-H···O12 2.21 Å | 2.44 |

N#CCNC(=S)NCc1ccccc1

| conformer | shape | relative energy (kJ/mol) |
| --- | --- | --- |
| 1 | C2-C3-N4-C5 -172°; C3-N4-C5-S6 6°; N4-C5-N7-C8 -11°; C5-N7-C8-C9 72°; N7-C8-C9-C10 43° | 0.00 |
| 2 | C2-C3-N4-C5 -177°; C3-N4-C5-S6 7°; N4-C5-N7-C8 -9°; C5-N7-C8-C9 70°; N7-C8-C9-C10 37° | 0.02 |
| 3 | C2-C3-N4-C5 -176°; C3-N4-C5-S6 7°; N4-C5-N7-C8 -11°; C5-N7-C8-C9 71°; N7-C8-C9-C10 46° | 0.03 |
| 4 | C2-C3-N4-C5 -81°; C3-N4-C5-S6 -12°; N4-C5-N7-C8 5°; C5-N7-C8-C9 -68°; N7-C8-C9-C10 -26° | 1.02 |
| 5 | C2-C3-N4-C5 -178°; C3-N4-C5-S6 5°; N4-C5-N7-C8 -4°; C5-N7-C8-C9 -175°; N7-C8-C9-C10 89° | 7.99 |

N#CCNC(=S)NO

| conformer | shape | relative energy (kJ/mol) |
| --- | --- | --- |
| 1 | C2-C3-N4-C5 172°; C3-N4-C5-S6 -3°; N4-C5-N7-O8 -23°; C5-N7-O8-H13 124° | 0.00 |
| 2 | C2-C3-N4-C5 -95°; C3-N4-C5-S6 -5°; N4-C5-N7-O8 21°; C5-N7-O8-H13 -126° | 1.89 |
| 3 | C2-C3-N4-C5 -176°; C3-N4-C5-S6 8°; N4-C5-N7-O8 -171°; C5-N7-O8-H13 -2° | 15.02 |
| 4 | C2-C3-N4-C5 -79°; C3-N4-C5-S6 -12°; N4-C5-N7-O8 170°; C5-N7-O8-H13 2° | 15.69 |
| 5 | C2-C3-N4-C5 77°; C3-N4-C5-S6 164°; N4-C5-N7-O8 -175°; C5-N7-O8-H13 1° | 16.74 |

N#CCNC(=S)Nc1ccc(C#N)cc1

| conformer | shape | relative energy (kJ/mol) |
| --- | --- | --- |
| 1 | C2-C3-N4-C5 -172°; C3-N4-C5-S6 4°; N4-C5-N7-C8 -3°; C5-N7-C8-C9 140° | 0.00 |
| 2 | C2-C3-N4-C5 78°; C3-N4-C5-S6 9°; N4-C5-N7-C8 -5°; C5-N7-C8-C9 140° | 1.98 |
| 3 | C2-C3-N4-C5 -177°; C3-N4-C5-S6 4°; N4-C5-N7-C8 -180°; C5-N7-C8-C9 140° | 8.33 |
| 4 | C2-C3-N4-C5 80°; C3-N4-C5-S6 8°; N4-C5-N7-C8 -178°; C5-N7-C8-C9 -45° | 9.41 |
| 5 | C2-C3-N4-C5 -78°; C3-N4-C5-S6 -158°; N4-C5-N7-C8 -179°; C5-N7-C8-C9 41° | 12.18 |

N#CCNC(=S)Nc1ccc(C(F)(F)F)cc1

| conformer | shape | relative energy (kJ/mol) |
| --- | --- | --- |
| 1 | C2-C3-N4-C5 171°; C3-N4-C5-S6 -4°; N4-C5-N7-C8 3°; C5-N7-C8-C9 46°; C10-C11-C12-F13 141° | 0.00 |
| 2 | C2-C3-N4-C5 171°; C3-N4-C5-S6 -4°; N4-C5-N7-C8 1°; C5-N7-C8-C9 47°; C10-C11-C12-F13 -36° | 0.12 |
| 3 | C2-C3-N4-C5 -98°; C3-N4-C5-S6 -16°; N4-C5-N7-C8 -16°; C5-N7-C8-C9 138°; C10-C11-C12-F13 165° | 1.63 |
| 4 | C2-C3-N4-C5 80°; C3-N4-C5-S6 9°; N4-C5-N7-C8 -2°; C5-N7-C8-C9 134°; C10-C11-C12-F13 -21° | 2.03 |
| 5 | C2-C3-N4-C5 177°; C3-N4-C5-S6 -4°; N4-C5-N7-C8 179°; C5-N7-C8-C9 -139°; C10-C11-C12-F13 -36° | 9.89 |

N#CCNC(=S)Nc1ccc(F)cc1

| conformer | shape | relative energy (kJ/mol) |
| --- | --- | --- |
| 1 | C2-C3-N4-C5 168°; C3-N4-C5-S6 -4°; N4-C5-N7-C8 -1°; C5-N7-C8-C9 58° | 0.00 |
| 2 | C2-C3-N4-C5 93°; C3-N4-C5-S6 15°; N4-C5-N7-C8 13°; C5-N7-C8-C9 56° | 0.92 |
| 3 | C2-C3-N4-C5 83°; C3-N4-C5-S6 11°; N4-C5-N7-C8 1°; C5-N7-C8-C9 119° | 1.63 |
| 4 | C2-C3-N4-C5 -176°; C3-N4-C5-S6 6°; N4-C5-N7-C8 -176°; C5-N7-C8-C9 126° | 12.05 |
| 5 | C2-C3-N4-C5 80°; C3-N4-C5-S6 10°; N4-C5-N7-C8 -177°; C5-N7-C8-C9 127° | 12.92 |